**Computed electron affinities of radicals (isolated molecules, 298.15 K, from a machine-learned potential, ±0.6 kcal/mol)**

radical	anion	electron affinity (kcal/mol)
CC[Si](C)(C)[CH]C(=O)c1cc(C)cc(SC)c1	CC[Si](C)(C)[CH-]C(=O)c1cc(C)cc(SC)c1	57.9
CC[Si](C)(C)C1=N[N]C=C1	CC[Si](C)(C)c1cc[n-]n1	71.9